Computed heats of reaction (gas phase, 298.15 K, ±0.6 kcal/mol)

| reaction | type | reaction enthalpy (kcal/mol) |
| --- | --- | --- |
| O=S(=O)(O)CB(O)O + chlorine (ClCl) -> O=S(=O)(O)C(Cl)B(O)O + hydrogen chloride (Cl) | chlorination of a saturated carbon | -21.3 |
| O=S(=O)(O)CBr + ammonia (N) -> NCS(=O)(=O)O + hydrogen bromide (Br) | exchange of bromine for amino | -1.7 |
| O=S(=O)(O)CC(F)(F)F + chlorine (ClCl) -> O=S(=O)(O)C(Cl)C(F)(F)F + hydrogen chloride (Cl) | chlorination of a saturated carbon | -19.0 |
| O=S(=O)(O)CC1CC1 + hydrogen ([H][H]) -> CCCCS(=O)(=O)O | opening of the three-membered ring with hydrogen | -35.9 |
| O=S(=O)(O)CC1CCC1 + hydrogen ([H][H]) -> CCCCCS(=O)(=O)O | opening of the four-membered ring with hydrogen | -33.3 |
| O=S(=O)(O)CCCO + chlorine (ClCl) -> O=S(=O)(O)C(Cl)CCO + hydrogen chloride (Cl) | chlorination of a saturated carbon | -24.5 |